Bonds broken and formed, calculated (isolated molecules, 298.15 K, bond dissociation enthalpies in kcal/mol, from a machine-learned potential, ±0.7 kcal/mol)

Clc1ccc(C(Br)CCC2CCC2)cc1 + OO → OCCC(Br)c1ccc(Cl)cc1 + OC1CCC1: ΔH -51.8 kcal/mol
  broken: C-C in Clc1ccc(C(Br)CCC2CCC2)cc1 90.8, O-O in OO 50.1
  formed: C-O in OCCC(Br)c1ccc(Cl)cc1 95.0, C-O in OC1CCC1 97.7

Clc1ccc(C(Br)CCc2ccncc2)cc1 + BrBr → Clc1ccc(C(Br)CCBr)cc1 + Brc1ccncc1: ΔH -2.9 kcal/mol
  broken: C-C in Clc1ccc(C(Br)CCc2ccncc2)cc1 103.9, Br-Br in BrBr 46.0
  formed: C-Br in Clc1ccc(C(Br)CCBr)cc1 71.8, C-Br in Brc1ccncc1 81.0